**Weakest bonds (calculated, isolated molecules, 298.15 K, ±2 kJ/mol)**

{"molecule": "O=[N+]([O-])OCC=CCCl", "weakest_bond": "N-O", "bond_dissociation_enthalpy_kj_per_mol": 174}
{"molecule": "NC1CCN([N+](=O)[O-])C1", "weakest_bond": "N-N", "bond_dissociation_enthalpy_kj_per_mol": 196}